# Reaction enthalpies from bond strengths (computed, isolated molecules, 298.15 K, bond dissociation enthalpies in kJ/mol, ±3 kJ/mol)

CN(C)c1nc(Cc2ccccc2)co1 + CCl (chloromethane) -> C (methane) + CN(CCl)c1nc(Cc2ccccc2)co1: ΔH -29.4 kJ/mol
  broken: H-C in CN(C)c1nc(Cc2ccccc2)co1 393.6, C-Cl in CCl (chloromethane) 349.7
  formed: H-C in C (methane) 438.0, C-Cl in CN(CCl)c1nc(Cc2ccccc2)co1 334.7